## Bond dissociation enthalpy by substituent, calculated (isolated molecules, 298.15 K, from a machine-learned potential, ±0.019 eV)

substituent: molecule | product | bond dissociation enthalpy (eV)
ethyl: CCCCCC(C)=O | [CH2]CCC + [CH2]C(C)=O | 3.637
hydroxy: CC(=O)CCCO | [CH2]C(C)=O + [CH2]CO | 3.719
acetoxy: CC(=O)CCCOC(C)=O | [CH2]C(C)=O + [CH2]COC(C)=O | 3.759
nitro: CC(=O)CCC[N+](=O)[O-] | [CH2]C(C)=O + [CH2]C[N+](=O)[O-] | 3.771
phosphonooxy: CC(=O)CCCOP(=O)(O)O | [CH2]C(C)=O + [CH2]COP(=O)(O)O | 3.871